**Electron affinities of radicals (calculated, isolated molecules, 298.15 K, ±0.5 kcal/mol)**

radical                       anion                          electron affinity (kcal/mol)
[O]CC1C=CNC=C1                [O-]CC1C=CNC=C1                42.6
OCC1C=C[N]C=C1                OCC1C=C[N-]C=C1                39.1
C[CH]C(=O)NCOC(C)=O           C[CH-]C(=O)NCOC(C)=O           37.3
CCC(=O)[N]COC(C)=O            CCC(=O)[N-]COC(C)=O            69.9
[CH2]C(=O)OCNC(=O)CC          [CH2-]C(=O)OCNC(=O)CC          50.1
CON1CCC(C(C)C)[CH]C1=O        CON1CCC(C(C)C)[CH-]C1=O        39.2
CN(C)[CH]S(=O)(=O)NCC#N       CN(C)[CH-]S(=O)(=O)NCC#N       44.6
CN(C)CS(=O)(=O)[N]CC#N        CN(C)CS(=O)(=O)[N-]CC#N        84.3
CN(C)CS(=O)(=O)N[CH]C#N       CN(C)CS(=O)(=O)N[CH-]C#N       49.2
CCCOC[O]                      CCCOC[O-]                      52.0
COOC(=O)[CH]C(C)=O            COOC(=O)[CH-]C(C)=O            69.0
[CH2]C(=O)CC(=O)OOC           [CH2-]C(=O)CC(=O)OOC           53.7
COC1C[C](C(C)=O)CO1           COC1C[C-](C(C)=O)CO1           41.2
[CH2]C(=O)C1COC(OC)C1         [CH2-]C(=O)C1COC(OC)C1         49.4
[O]C(=O)COC(=O)C(O)c1ccccc1   O=C([O-])COC(=O)C(O)c1ccccc1   95.9
O=C(O)[CH]OC(=O)C(O)c1ccccc1  O=C(O)[CH-]OC(=O)C(O)c1ccccc1  52.5
O=C(O)COC(=O)[C](O)c1ccccc1   O=C(O)COC(=O)[C-](O)c1ccccc1   55.7
[O]C(C(=O)OCC(=O)O)c1ccccc1   O=C(O)COC(=O)C([O-])c1ccccc1   69.6